Bonds broken and formed (calculated, isolated molecules, 298.15 K, bond dissociation enthalpies in kJ/mol, ±2 kJ/mol)

CC(=O)CC(C)C(C)=O + Br (hydrogen bromide) -> CC(=O)CC(Br)C(C)=O + C (methane): ΔH 9.8 kJ/mol
  broken: C-C in CC(=O)CC(C)C(C)=O 346.4, Br-H in Br (hydrogen bromide) 364.7
  formed: C-Br in CC(=O)CC(Br)C(C)=O 263.3, C-H in C (methane) 438.0